Enthalpies of homolysis, computed (gas phase, 298.15 K, some bonds left out, machine-learned potential, ±2 kJ/mol)

**CC(=O)c1ccnc(S)n1**

bond: radicals formed | enthalpy of homolysis (kJ/mol)
C-C: methyl radical ([CH3]) + O=[C]c1ccnc(S)n1 | 376
C-C: acetyl radical (C[C]=O) + Sc1n[c]ccn1 | 387
C-S: CC(=O)c1ccn[c]n1 + sulfanyl radical ([SH]) | 366
C-H: [CH2]C(=O)c1ccnc(S)n1 + hydrogen atom ([H]) | 399
C-H: CC(=O)c1[c]cnc(S)n1 + hydrogen atom ([H]) | 490
C-H: CC(=O)c1c[c]nc(S)n1 + hydrogen atom ([H]) | 450
S-H: CC(=O)c1ccnc([S])n1 + hydrogen atom ([H]) | 375

**CNC(=O)c1cnccc1COCN1CCCCCOC1**

C-N: methyl radical ([CH3]) + [NH]C(=O)c1cnccc1COCN1CCCCCOC1 | 391
C-N: C[NH] + O=[C]c1cnccc1COCN1CCCCCOC1 | 404
C-C: CN[C]=O + [c]1cnccc1COCN1CCCCCOC1 | 424
C-C: CNC(=O)c1[c]ccnc1 + [CH2]OCN1CCCCCOC1 | 416
C-O: [CH2]c1ccncc1C(=O)NC + [O]CN1CCCCCOC1 | 319
C-O: CNC(=O)c1cnccc1C[O] + [CH2]N1CCCCCOC1 | 342
C-N: [CH2]OCc1ccncc1C(=O)NC + C1CC[N]COCC1 | 341
C-H: [CH2]NC(=O)c1cnccc1COCN1CCCCCOC1 + hydrogen atom ([H]) | 387
N-H: C[N]C(=O)c1cnccc1COCN1CCCCCOC1 + hydrogen atom ([H]) | 448
C-H: CNC(=O)c1[c]nccc1COCN1CCCCCOC1 + hydrogen atom ([H]) | 438
C-H: CNC(=O)c1cn[c]cc1COCN1CCCCCOC1 + hydrogen atom ([H]) | 449
C-H: CNC(=O)c1cnc[c]c1COCN1CCCCCOC1 + hydrogen atom ([H]) | 471
C-H: CNC(=O)c1cnccc1[CH]OCN1CCCCCOC1 + hydrogen atom ([H]) | 347
C-H: CNC(=O)c1cnccc1CO[CH]N1CCCCCOC1 + hydrogen atom ([H]) | 390
C-H: CNC(=O)c1cnccc1COCN1[CH]CCCCOC1 + hydrogen atom ([H]) | 386
C-H: CNC(=O)c1cnccc1COCN1C[CH]CCCOC1 + hydrogen atom ([H]) | 400
C-H: CNC(=O)c1cnccc1COCN1CC[CH]CCOC1 + hydrogen atom ([H]) | 403
C-H: CNC(=O)c1cnccc1COCN1CCC[CH]COC1 + hydrogen atom ([H]) | 399
C-H: CNC(=O)c1cnccc1COCN1CCCC[CH]OC1 + hydrogen atom ([H]) | 394
C-H: CNC(=O)c1cnccc1COCN1[CH]OCCCCC1 + hydrogen atom ([H]) | 391

**CC(C)(C)c1ccc2c(O)c[nH]c2c1**

C-C: methyl radical ([CH3]) + C[C](C)c1ccc2c(O)c[nH]c2c1 | 316
C-C: tert-butyl radical (C[C](C)C) + Oc1c[nH]c2c[c]ccc12 | 412
C-O: CC(C)(C)c1ccc2[c]c[nH]c2c1 + hydroxyl radical ([OH]) | 472
C-H: [CH2]C(C)(C)c1ccc2c(O)c[nH]c2c1 + hydrogen atom ([H]) | 428
C-H: CC(C)(C)c1c[c]c2c(O)c[nH]c2c1 + hydrogen atom ([H]) | 470
O-H: CC(C)(C)c1ccc2c([O])c[nH]c2c1 + hydrogen atom ([H]) | 312
C-H: CC(C)(C)c1ccc2c(O)[c][nH]c2c1 + hydrogen atom ([H]) | 469
N-H: CC(C)(C)c1ccc2c(c1)[N]C=C2O + hydrogen atom ([H]) | 349
C-H: CC(C)(C)c1[c]c2[nH]cc(O)c2cc1 + hydrogen atom ([H]) | 470

**O=C=Cc1cccs1**

C-C: [CH]=C=O + [c]1cccs1 | 466
C-H: O=C=[C]c1cccs1 + hydrogen atom ([H]) | 376
C-H: O=C=Cc1[c]ccs1 + hydrogen atom ([H]) | 485
C-H: O=C=Cc1c[c]cs1 + hydrogen atom ([H]) | 483
C-H: O=C=Cc1cc[c]s1 + hydrogen atom ([H]) | 494

**COC(=O)OCOc1ccccc1**

C-O: methyl radical ([CH3]) + [O]C(=O)OCOc1ccccc1 | 371
C-O: methoxy radical (C[O]) + O=[C]OCOc1ccccc1 | 429
C-O: CO[C]=O + [O]COc1ccccc1 | 418
C-O: COC([O])=O + [CH2]Oc1ccccc1 | 379
C-O: [CH2]OC(=O)OC + phenoxy radical ([O]c1ccccc1) | 292
C-O: COC(=O)OC[O] + phenyl radical ([c]1ccccc1) | 417
C-H: [CH2]OC(=O)OCOc1ccccc1 + hydrogen atom ([H]) | 419
C-H: COC(=O)O[CH]Oc1ccccc1 + hydrogen atom ([H]) | 418
C-H: COC(=O)OCOc1[c]cccc1 + hydrogen atom ([H]) | 474
C-H: COC(=O)OCOc1c[c]ccc1 + hydrogen atom ([H]) | 471
C-H: COC(=O)OCOc1cc[c]cc1 + hydrogen atom ([H]) | 475

**O=C(O)c1ccccc1F**

C-O: O=[C]c1ccccc1F + hydroxyl radical ([OH]) | 452
C-C: O=[C]O + Fc1[c]cccc1 | 440
C-F: O=C(O)c1[c]cccc1 + fluorine atom ([F]) | 518
O-H: [O]C(=O)c1ccccc1F + hydrogen atom ([H]) | 457
C-H: O=C(O)c1[c]cccc1F + hydrogen atom ([H]) | 479
C-H: O=C(O)c1c[c]ccc1F + hydrogen atom ([H]) | 477
C-H: O=C(O)c1cc[c]cc1F + hydrogen atom ([H]) | 473
C-H: O=C(O)c1ccc[c]c1F + hydrogen atom ([H]) | 483

**C#CCc1nccc(-c2ccco2)n1**

C-C: [C]#C + [CH2]c1nccc(-c2ccco2)n1 | 476
C-C: C#C[CH2] + [c]1nccc(-c2ccco2)n1 | 372
C-C: C#CCc1n[c]ccn1 + [c]1ccco1 | 519
C-H: [C]#CCc1nccc(-c2ccco2)n1 + hydrogen atom ([H]) | 558
C-H: C#C[CH]c1nccc(-c2ccco2)n1 + hydrogen atom ([H]) | 342
C-H: C#CCc1n[c]cc(-c2ccco2)n1 + hydrogen atom ([H]) | 448
C-H: C#CCc1nc[c]c(-c2ccco2)n1 + hydrogen atom ([H]) | 483
C-H: C#CCc1nccc(-c2[c]cco2)n1 + hydrogen atom ([H]) | 507
C-H: C#CCc1nccc(-c2c[c]co2)n1 + hydrogen atom ([H]) | 503
C-H: C#CCc1nccc(-c2cc[c]o2)n1 + hydrogen atom ([H]) | 502

**CCc1ccncc1S(C)(=O)=O**

C-C: methyl radical ([CH3]) + [CH2]c1ccncc1S(C)(=O)=O | 331
C-C: ethyl radical ([CH2]C) + CS(=O)(=O)c1[c]ccnc1 | 433
C-S: CCc1[c]cncc1 + C[S](=O)=O | 340
C-S: CCc1ccncc1[S](=O)=O + methyl radical ([CH3]) | 300
C-H: [CH2]Cc1ccncc1S(C)(=O)=O + hydrogen atom ([H]) | 427
C-H: C[CH]c1ccncc1S(C)(=O)=O + hydrogen atom ([H]) | 369
C-H: CCc1[c]cncc1S(C)(=O)=O + hydrogen atom ([H]) | 474
C-H: CCc1c[c]ncc1S(C)(=O)=O + hydrogen atom ([H]) | 451
C-H: CCc1ccn[c]c1S(C)(=O)=O + hydrogen atom ([H]) | 450
C-H: [CH2]S(=O)(=O)c1cnccc1CC + hydrogen atom ([H]) | 436